# Bond dissociation enthalpy by substituent (calculated, gas phase, 298.15 K, ±0.6 kcal/mol)

substituent: molecule | product | bond dissociation enthalpy (kcal/mol)
cyclopropyl: O=C(OCC1CC1)c1cccc(C(F)(F)F)c1 | O=C(OCC1CC1)c1cc[c]c(C(F)(F)F)c1 + [H] | 114.3
bromo: O=C(OCBr)c1cccc(C(F)(F)F)c1 | O=C(OCBr)c1cc[c]c(C(F)(F)F)c1 + [H] | 114.5
methylsulfonyl: CS(=O)(=O)COC(=O)c1cccc(C(F)(F)F)c1 | CS(=O)(=O)COC(=O)c1cc[c]c(C(F)(F)F)c1 + [H] | 114.5
chloro: O=C(OCCl)c1cccc(C(F)(F)F)c1 | O=C(OCCl)c1cc[c]c(C(F)(F)F)c1 + [H] | 114.4
nitro: O=C(OC[N+](=O)[O-])c1cccc(C(F)(F)F)c1 | O=C(OC[N+](=O)[O-])c1cc[c]c(C(F)(F)F)c1 + [H] | 114.4
fluoro: O=C(OCF)c1cccc(C(F)(F)F)c1 | O=C(OCF)c1cc[c]c(C(F)(F)F)c1 + [H] | 114.4
cyano: N#CCOC(=O)c1cccc(C(F)(F)F)c1 | N#CCOC(=O)c1cc[c]c(C(F)(F)F)c1 + [H] | 114.4
amino: NCOC(=O)c1cccc(C(F)(F)F)c1 | NCOC(=O)c1cc[c]c(C(F)(F)F)c1 + [H] | 114.3
aminomethyl: NCCOC(=O)c1cccc(C(F)(F)F)c1 | NCCOC(=O)c1cc[c]c(C(F)(F)F)c1 + [H] | 114.3
methoxy: COCOC(=O)c1cccc(C(F)(F)F)c1 | COCOC(=O)c1cc[c]c(C(F)(F)F)c1 + [H] | 114.3
vinyl: C=CCOC(=O)c1cccc(C(F)(F)F)c1 | C=CCOC(=O)c1cc[c]c(C(F)(F)F)c1 + [H] | 114.3
hydroxy: O=C(OCO)c1cccc(C(F)(F)F)c1 | O=C(OCO)c1cc[c]c(C(F)(F)F)c1 + [H] | 114.4
H: COC(=O)c1cccc(C(F)(F)F)c1 | COC(=O)c1cc[c]c(C(F)(F)F)c1 + [H] | 114.3
ethynyl: C#CCOC(=O)c1cccc(C(F)(F)F)c1 | C#CCOC(=O)c1cc[c]c(C(F)(F)F)c1 + [H] | 114.4
isopropyl: CC(C)COC(=O)c1cccc(C(F)(F)F)c1 | CC(C)COC(=O)c1cc[c]c(C(F)(F)F)c1 + [H] | 114.2
dimethylamino: CN(C)COC(=O)c1cccc(C(F)(F)F)c1 | CN(C)COC(=O)c1cc[c]c(C(F)(F)F)c1 + [H] | 114.2
carboxy: O=C(O)COC(=O)c1cccc(C(F)(F)F)c1 | O=C(O)COC(=O)c1cc[c]c(C(F)(F)F)c1 + [H] | 114.1
acetamido: CC(=O)NCOC(=O)c1cccc(C(F)(F)F)c1 | CC(=O)NCOC(=O)c1cc[c]c(C(F)(F)F)c1 + [H] | 114.4
acetoxy: CC(=O)OCOC(=O)c1cccc(C(F)(F)F)c1 | CC(=O)OCOC(=O)c1cc[c]c(C(F)(F)F)c1 + [H] | 114.3
methyl: CCOC(=O)c1cccc(C(F)(F)F)c1 | CCOC(=O)c1cc[c]c(C(F)(F)F)c1 + [H] | 114.3
methoxycarbonyl: COC(=O)COC(=O)c1cccc(C(F)(F)F)c1 | COC(=O)COC(=O)c1cc[c]c(C(F)(F)F)c1 + [H] | 114.3
mercapto: O=C(OCS)c1cccc(C(F)(F)F)c1 | O=C(OCS)c1cc[c]c(C(F)(F)F)c1 + [H] | 114.4
methylthio: CSCOC(=O)c1cccc(C(F)(F)F)c1 | CSCOC(=O)c1cc[c]c(C(F)(F)F)c1 + [H] | 114.4
tert-butyl: CC(C)(C)COC(=O)c1cccc(C(F)(F)F)c1 | CC(C)(C)COC(=O)c1cc[c]c(C(F)(F)F)c1 + [H] | 114.3
acetyl: CC(=O)COC(=O)c1cccc(C(F)(F)F)c1 | CC(=O)COC(=O)c1cc[c]c(C(F)(F)F)c1 + [H] | 114.2
carbamoyl: NC(=O)COC(=O)c1cccc(C(F)(F)F)c1 | NC(=O)COC(=O)c1cc[c]c(C(F)(F)F)c1 + [H] | 114.4
trifluoromethyl: O=C(OCC(F)(F)F)c1cccc(C(F)(F)F)c1 | O=C(OCC(F)(F)F)c1cc[c]c(C(F)(F)F)c1 + [H] | 114.5
ethyl: CCCOC(=O)c1cccc(C(F)(F)F)c1 | CCCOC(=O)c1cc[c]c(C(F)(F)F)c1 + [H] | 114.3
hydroxymethyl: O=C(OCCO)c1cccc(C(F)(F)F)c1 | O=C(OCCO)c1cc[c]c(C(F)(F)F)c1 + [H] | 114.4
formyl: O=CCOC(=O)c1cccc(C(F)(F)F)c1 | O=CCOC(=O)c1cc[c]c(C(F)(F)F)c1 + [H] | 114.3